**Calculated proton affinities (gas phase, 298.15 K, ±2 kJ/mol)**

O=C1CC(CO)CCN1

{"ion_formed": "OCC1CCNC(=[OH+])C1", "atom": "O", "proton_affinity_kj_per_mol": 928.6}

O=C1CC(Cl)CCN1

{"ion_formed": "[OH+]=C1CC(Cl)CCN1", "atom": "O", "proton_affinity_kj_per_mol": 895.4}

O=C1CC(O)CCN1

{"ion_formed": "OC1CCNC(=[OH+])C1", "atom": "O", "proton_affinity_kj_per_mol": 912.4}

O=C1CC(O)CCN1O

{"ion_formed": "OC1CCN(O)C(=[OH+])C1", "atom": "O", "proton_affinity_kj_per_mol": 889.5}
{"ion_formed": "O=C1CC([OH2+])CCN1O", "atom": "O", "proton_affinity_kj_per_mol": 759.2}

O=C1CC(S)CCN1F

{"ion_formed": "[OH+]=C1CC(S)CCN1F", "atom": "O", "proton_affinity_kj_per_mol": 873.4}
{"ion_formed": "O=C1CC([SH2+])CCN1F", "atom": "S", "proton_affinity_kj_per_mol": 759.0}

O=C1CC(S)CCN1O

{"ion_formed": "ON1CCC(S)CC1=[OH+]", "atom": "O", "proton_affinity_kj_per_mol": 880.5}
{"ion_formed": "O=C1CC([SH2+])CCN1O", "atom": "S", "proton_affinity_kj_per_mol": 770.5}

O=C1CCCCN1Br

{"ion_formed": "[OH+]=C1CCCCN1Br", "atom": "O", "proton_affinity_kj_per_mol": 897.0}

O=C1CCCCN1Cl

{"ion_formed": "[OH+]=C1CCCCN1Cl", "atom": "O", "proton_affinity_kj_per_mol": 891.3}